Computed geometry and vibrations (isolated molecules, Å, at the energy minimum)

**CCO[C@@H](c1nccs1)[C@@H]1C[C@H](NC2CCNCC2)[C@H]2CCC[C@H]12, C19H31N3OS**

Vibrational wavenumbers, cm⁻¹: 18, 29, 40, 48, 60, 73, 84, 94, 101, 113, 124, 151, 184, 189, 196, 223, 249, 253, 259, 284, 303, 339, 355, 404, 422, 440, 461, 463, 479, 488, 506, 524, 560, 578, 613, 626, 639, 653, 687, 719, 728, 757, 767, 798, 801, 804, 822, 845, 864, 884, 892, 900, 903, 904, 910, 928, 928, 968, 970, 983, 996, 1002, 1014, 1027, 1037, 1064, 1072, 1078, 1102, 1110, 1122, 1130, 1135, 1148, 1156, 1164, 1170, 1172, 1181, 1184, 1187, 1204, 1212, 1218, 1234, 1238, 1253, 1265, 1276, 1284, 1293, 1308, 1314, 1315, 1319, 1326, 1330, 1333, 1338, 1342, 1349, 1354, 1365, 1368, 1376, 1382, 1391, 1404, 1409, 1410, 1422, 1426, 1430, 1474, 1474, 1486, 1488, 1491, 1491, 1496, 1500, 1501, 1501, 1504, 1513, 1518, 1518, 1540, 2918, 2920, 2967, 2994, 3012, 3020, 3024, 3026, 3029, 3036, 3039, 3040, 3056, 3058, 3064, 3076, 3079, 3082, 3086, 3091, 3093, 3096, 3102, 3109, 3117, 3119, 3128, 3228, 3264, 3530, 3535
Zero-point energy: 306.7 kcal/mol
Entropy at 298.15 K (vibrations below 60 cm^-1 counted as 60): 666.8 J/(mol K)
Rotational constants (GHz): 0.389, 0.137, 0.121

55
CCO[C@@H](c1nccs1)[C@@H]1C[C@H](NC2CCNCC2)[C@H]2CCC[C@H]12 C19H31N3OS
H -0.3872 -3.7240 0.8707
S -0.7301 2.2526 3.7474
H 0.4326 4.0930 -1.1407
H 1.8344 1.9309 1.4094
H 0.1347 3.5747 1.2679
C -1.5895 -2.4466 2.1875
C 0.7761 1.6024 3.2052
C -1.2370 -1.4162 -2.7321
H 2.3308 -0.2632 2.2534
H -2.3206 0.4350 -2.8147
H 1.0352 -2.1420 2.1681
H 1.5984 2.8590 -0.6658
H -0.6053 -1.2474 3.7675
H 3.0085 -0.5824 0.0128
H 1.7893 1.7490 6.2333
H 1.6712 0.2086 -3.5853
H -1.4895 -3.2818 2.8798
C 1.4897 -0.1599 1.5679
O -0.1462 1.5412 0.9907
C -0.7952 -1.2099 2.6953
H -0.3801 1.5408 -3.8674
H -0.6992 2.6596 6.1686
C 0.5360 3.0650 -0.7928
C 1.1624 -1.6941 -0.3845
C -2.1363 -0.4343 -3.4680
H 0.1464 2.3994 -1.5617
C -0.1008 -1.6313 0.4685
C 1.1673 1.8317 5.3563
H -2.1303 0.5471 -5.2514
C 1.9324 -0.4436 0.1053
C -0.9941 -2.8184 0.7939
C 1.0195 1.2804 1.7502
H -1.6986 -1.7133 -1.7900
C 0.1441 -0.8134 -2.4764
C -0.2440 0.6400 -4.4894
H -0.7133 -0.7856 0.1360
H 1.6610 0.3983 -0.5338
H 0.8798 -2.6824 -2.1428
C 0.7266 -0.2978 -3.7886
C -0.1096 2.3038 5.3421
C 0.4579 -1.2683 1.8344
H -3.1005 -0.8933 -3.6857
C -0.2250 2.8798 0.5036
H -2.6524 -2.2204 2.1165
N 1.0783 -1.7385 -1.8390
H -1.1195 -2.3127 -3.3483
H 0.1617 0.9621 -5.4480
N -1.5071 -0.0488 -4.7241
N 1.6670 1.4391 4.1390
H 0.9399 -1.1490 -4.4394
H -1.2858 3.0756 0.3541
H -1.7708 -3.0089 0.0545
H 1.7195 -2.5879 -0.0857
H 0.0174 0.0435 -1.8066
H -1.3502 -0.2972 2.4824

**CS/C=C\[C@@H](C)O, C5H10OS**

Vibrational wavenumbers, cm⁻¹: 34, 46, 134, 160, 204, 238, 275, 322, 372, 432, 526, 614, 730, 737, 765, 891, 956, 964, 977, 999, 1071, 1104, 1147, 1230, 1285, 1336, 1359, 1391, 1404, 1425, 1478, 1491, 1492, 1505, 1656, 3015, 3046, 3050, 3129, 3134, 3141, 3149, 3153, 3169, 3839
Zero-point energy: 89.5 kcal/mol
Entropy at 298.15 K (vibrations below 60 cm^-1 counted as 60): 396.2 J/(mol K)
Rotational constants (GHz): 4.999, 0.974, 0.935

17
CS/C=C\[C@@H](C)O C5H10OS
H 1.9287 -0.3280 -2.5057
C -1.7200 1.3213 2.5062
H -1.6848 0.3942 3.0717
H -2.7270 1.7284 2.5465
C 0.3365 -0.8874 -1.1788
H 0.4113 -0.7359 -3.3166
H -0.7515 -0.7774 -1.1257
H 2.0004 -0.5010 0.2030
S -1.3450 1.0300 0.7679
H 0.5746 0.8147 -2.4704
C 0.3149 0.4946 0.9277
H -1.0280 2.0461 2.9286
H 0.3751 -2.6998 -0.4654
O 0.6770 -2.2708 -1.2685
C 0.9502 -0.2829 0.0443
C 0.8445 -0.2397 -2.4504
H 0.8431 0.8936 1.7856

**CS(=O)(=O)c1cccc(CCC(F)F)c1[C@@H](C=O)Oc1c[nH]cn1, C15H16F2N2O4S**

Vibrational wavenumbers, cm⁻¹: 29, 32, 41, 49, 62, 67, 82, 93, 109, 135, 152, 170, 177, 206, 210, 219, 234, 249, 252, 281, 309, 318, 358, 362, 390, 446, 453, 470, 488, 511, 523, 537, 552, 571, 578, 608, 635, 655, 668, 682, 735, 753, 765, 791, 814, 819, 835, 840, 865, 927, 935, 946, 956, 985, 998, 1005, 1006, 1032, 1042, 1064, 1086, 1102, 1114, 1135, 1151, 1153, 1154, 1185, 1199, 1211, 1231, 1252, 1260, 1274, 1293, 1318, 1332, 1355, 1359, 1360, 1367, 1381, 1388, 1411, 1412, 1452, 1456, 1471, 1476, 1485, 1493, 1496, 1510, 1525, 1618, 1625, 1636, 1780, 3018, 3044, 3045, 3062, 3106, 3122, 3125, 3156, 3160, 3164, 3174, 3203, 3221, 3269, 3298, 3681
Zero-point energy: 190.7 kcal/mol
Entropy at 298.15 K (vibrations below 60 cm^-1 counted as 60): 656.8 J/(mol K)
Rotational constants (GHz): 0.271, 0.204, 0.157

40
CS(=O)(=O)c1cccc(CCC(F)F)c1[C@@H](C=O)Oc1c[nH]cn1 C15H16F2N2O4S
H -1.5602 -1.9412 3.2490
C 2.3816 0.6587 -0.6857
H -1.6590 -0.4112 -3.6545
C -1.0446 -1.3656 2.4942
C 0.2621 0.1259 0.4952
H -0.5147 -2.4093 -1.4070
C 1.3087 -3.2092 -0.6248
F 2.7556 -2.0353 0.8209
S 0.4229 2.3336 2.2382
F 3.4630 -3.9159 -0.0429
C 0.8931 0.9582 -0.6176
H -0.9435 3.1917 0.5129
H -0.5212 4.3898 1.7924
H 0.8738 -1.3884 -1.6776
C -0.0182 -1.2346 0.2907
H 1.3588 -3.8637 -1.4955
C -1.8152 0.3589 -2.9243
H -1.7673 3.1429 2.1007
C -0.7001 -1.9417 1.2854
H -3.6628 2.5356 -1.4059
N -1.6249 1.9191 -1.3014
H 3.2149 -2.2443 -1.0983
C -0.6864 -0.0484 2.7428
O 0.3385 0.6959 -1.8956
C 0.3928 -2.0210 -0.9395
O 0.3388 2.3967 3.6674
C -0.9776 0.9631 -2.0270
C -2.8623 1.9089 -1.7560
N -3.0249 0.9953 -2.7365
H -3.8756 0.8043 -3.2316
H -0.8790 0.4171 3.6975
O 1.6629 2.6630 1.5897
C -0.0467 0.6846 1.7511
H -0.9468 -2.9802 1.1052
H 2.9340 0.9781 0.2086
H 0.9387 -3.8023 0.2117
O 2.9122 0.1076 -1.6171
C 2.7222 -2.8043 -0.3058
C -0.8403 3.3710 1.5812
H 0.7966 2.0165 -0.3901

**CCO[C@@H]1NCSC[C@@H]1COc1ccccc1, C13H19NO2S**

Vibrational wavenumbers, cm⁻¹: 24, 32, 49, 65, 86, 89, 118, 161, 208, 214, 235, 250, 276, 304, 327, 373, 419, 421, 442, 468, 515, 529, 583, 609, 622, 662, 694, 703, 737, 765, 800, 809, 831, 836, 861, 892, 898, 908, 928, 977, 996, 1011, 1014, 1044, 1060, 1076, 1082, 1100, 1107, 1114, 1126, 1145, 1148, 1170, 1194, 1212, 1236, 1247, 1266, 1281, 1299, 1316, 1325, 1330, 1340, 1353, 1359, 1386, 1392, 1409, 1420, 1441, 1469, 1476, 1486, 1492, 1498, 1505, 1517, 1524, 1537, 1637, 1653, 2974, 3024, 3038, 3042, 3047, 3050, 3054, 3091, 3102, 3119, 3125, 3128, 3132, 3183, 3190, 3203, 3211, 3221, 3514
Zero-point energy: 192.9 kcal/mol
Entropy at 298.15 K (vibrations below 60 cm^-1 counted as 60): 545.9 J/(mol K)
Rotational constants (GHz): 0.663, 0.215, 0.183

36
CCO[C@@H]1NCSC[C@@H]1COc1ccccc1 C13H19NO2S
H -3.9981 -1.5332 -4.9265
S 2.9165 0.8106 -1.0290
C 2.8672 1.8979 0.4334
H -0.5051 -0.1912 4.6720
H -2.3811 -3.3865 -4.5920
H 2.1638 -1.4273 -0.9388
H 0.7179 -1.3309 1.0950
C 0.9628 -0.4175 0.5458
C -3.1579 -0.3384 -3.3548
C 2.2886 -0.6584 -0.1802
C 1.1219 0.6908 1.5872
H 0.7302 2.3190 3.4132
H 1.8922 0.3640 2.2997
C -1.3559 -2.4150 -2.9923
H -3.8561 0.4757 -3.4896
H -2.1387 0.6510 -1.7489
O -0.2916 -1.2869 -1.2488
H 1.2297 0.0691 4.4643
H -0.6438 -3.2119 -2.8328
N 1.5764 1.9755 1.0738
C -0.0240 1.5336 3.4800
H -0.9926 2.0071 3.6280
C 0.2721 0.5681 4.6089
H 3.5959 1.5357 1.1604
H 0.0185 0.7377 -1.0220
H 3.1768 2.8840 0.0958
C -1.2789 -1.2785 -2.1848
H -1.1060 0.0038 0.1502
H 0.3144 1.1024 5.5579
O -0.1133 0.8576 2.2259
C -0.1820 -0.1457 -0.4092
H 3.0443 -1.0000 0.5297
H 0.8869 2.3374 0.4253
C -2.1814 -0.2341 -2.3641
C -2.3297 -2.5026 -3.9721
C -3.2398 -1.4631 -4.1606

**C1CC[C@@H]2[C@@H](C1)C[C@H]1O[C@@H]21, C9H14O**

Vibrational wavenumbers, cm⁻¹: 125, 158, 277, 299, 312, 389, 396, 443, 494, 509, 586, 715, 791, 804, 850, 854, 865, 868, 934, 944, 959, 989, 1031, 1067, 1074, 1082, 1093, 1129, 1143, 1151, 1158, 1197, 1234, 1245, 1263, 1284, 1296, 1313, 1322, 1337, 1348, 1374, 1376, 1383, 1392, 1411, 1426, 1486, 1491, 1492, 1497, 1507, 2975, 3010, 3018, 3021, 3021, 3025, 3051, 3071, 3073, 3076, 3082, 3106, 3158, 3171
Zero-point energy: 135.8 kcal/mol
Entropy at 298.15 K (vibrations below 60 cm^-1 counted as 60): 365.3 J/(mol K)
Rotational constants (GHz): 2.735, 1.069, 0.844

24
C1CC[C@@H]2[C@@H](C1)C[C@H]1O[C@@H]21 C9H14O
O 1.2755 -2.7204 -0.2400
H 0.7140 -3.0513 1.7826
C 0.7725 -0.3219 -0.2645
H 2.3142 1.1339 -0.7136
H -1.2678 -2.3332 -0.2426
C 1.3402 1.0849 -0.2234
H 2.5146 -1.3375 0.8145
C 0.3502 2.0222 -0.9227
H -2.5758 0.4834 0.1909
C 0.5251 -2.4026 0.9378
H -0.4379 0.0716 1.4259
H -1.0370 2.3258 0.6926
H -1.7321 2.5884 -0.8950
H 0.6391 -0.6084 -1.3138
C 1.5208 -1.4609 0.4026
C -1.5998 0.5076 -0.2976
C -0.5953 -0.3635 0.4295
H 1.4816 1.3999 0.8152
H 0.3060 1.7473 -1.9808
H -1.7366 0.1331 -1.3167
C -1.0592 1.9407 -0.3313
C -0.8662 -1.8555 0.6530
H 0.7089 3.0516 -0.8801
H -1.5551 -2.0353 1.4773

**C(#Cc1ccc[nH]1)CO[C@@H]1CCNCCCS1, C13H18N2OS**

Vibrational wavenumbers, cm⁻¹: 8, 16, 24, 66, 78, 125, 148, 187, 197, 200, 249, 251, 285, 301, 312, 363, 380, 416, 444, 474, 500, 506, 510, 567, 625, 636, 655, 665, 666, 698, 731, 804, 819, 854, 884, 885, 892, 907, 920, 931, 982, 1011, 1021, 1034, 1053, 1057, 1087, 1097, 1116, 1123, 1138, 1141, 1187, 1193, 1219, 1251, 1280, 1281, 1294, 1301, 1304, 1311, 1330, 1339, 1381, 1387, 1396, 1406, 1409, 1446, 1452, 1456, 1479, 1484, 1485, 1492, 1499, 1513, 1519, 1602, 2286, 2952, 3015, 3037, 3038, 3041, 3048, 3054, 3073, 3085, 3091, 3105, 3107, 3116, 3254, 3266, 3278, 3567, 3686
Zero-point energy: 185.6 kcal/mol
Entropy at 298.15 K (vibrations below 60 cm^-1 counted as 60): 544.6 J/(mol K)
Rotational constants (GHz): 0.620, 0.221, 0.193

35
C(#Cc1ccc[nH]1)CO[C@@H]1CCNCCCS1 C13H18N2OS
H 0.1531 -1.9418 -3.2687
C 0.2435 2.0234 -1.5802
C -1.4886 -0.6419 -2.7480
H 0.5366 1.2867 3.1065
C 0.1144 -0.9226 5.3612
H -2.7075 -0.3426 -1.1257
H -0.9065 2.1930 -3.3807
S 1.3013 0.7596 -2.3518
H -1.1527 0.0577 -3.5114
N 0.4962 0.4612 3.6737
N -1.9419 0.1225 -1.5887
C 2.7287 -1.2469 -0.3795
H -1.3133 3.3830 -2.1727
H -0.2062 -1.3056 6.3136
C -0.3177 -1.5380 -2.3707
H -0.6552 -2.3825 -1.7653
C 1.6025 -0.9487 2.0275
H 0.2962 -0.4900 -0.5970
H -3.0851 1.6505 -2.5645
C 0.7636 -1.6426 4.3297
C 0.7195 -0.7905 -1.5556
H 0.0643 1.7293 -0.5452
H -2.2892 -1.2380 -3.1962
C -2.2724 1.5152 -1.8364
H 3.1932 -0.3031 -0.6744
H -2.6224 1.9263 -0.8876
H 0.8704 2.9141 -1.5696
C 0.9924 -0.7627 3.2897
C 2.1225 -1.0908 0.9437
C -1.0663 2.3276 -2.3104
H 1.0401 -2.6818 4.3295
H -0.4760 1.2303 5.4044
O 1.8059 -1.6646 -1.3747
H 3.4933 -2.0196 -0.3504
C -0.0366 0.3739 4.9259